# Calculated isomers (gas phase, 298.15 K)

## C12H15N7O3 (±0.9 kcal/mol)

isomer: enthalpy above the lowest of these (kcal/mol)
- COc1nccc(C(=O)NC(=O)Nc2[nH]cnc2N(C)C)n1: 0.0
- NCc1nn(C(=O)O[C@@H]2CCc3nc[nH]c3C2)nc1/C=N/O: 63.5

## C7H11NO4 (±0.2 kcal/mol)

- CC(=O)O[C@@H]1C[C@@H](CN)OC1=O: 0.0
- CC(=O)O[C@@H]1C[C@H](CN)OC1=O: 0.6

## C5H8O2 (±0.17 kcal/mol)

- C#C[C@@H](O)[C@H](C)O: 0.0
- C#C[C@@H](O)[C@@H](C)O: 0.2

## C11H20O (±0.2 kcal/mol)

- C1CCC[C@@H]2COCC[C@H]2CC1: 0.0
- C1CCC[C@@H]2COCC[C@@H]2CC1: 4.2

## C5H9Br2N (±0.18 kcal/mol)

- Br[C@@H]1CCC[C@H](Br)N1: 0.0
- Br[C@@H]1CCC[C@@H](Br)N1: 3.5

## C15H18S (±0.7 kcal/mol)

- CSc1cccc2ccc(C(C)(C)C)cc12: 0.0
- CSCC(C)(C)c1ccc2ccccc2c1: 1.4
- CSc1ccc2cccc(C(C)(C)C)c2c1: 4.7
- C=Cc1cc2ccc(CC)c(C(C)C)c2s1: 11.5
- C#C[C@@H]1C[C@@H](S)CC[C@@H]1Cc1ccccc1: 40.5
- C=C[C@@H](S/C=C/c1ccc(C)cc1)C(=C)C: 46.4
- C=CC[C@@H](C=C)S/C=C/Cc1ccccc1: 53.2
- C=C[C@@H](S/C=C\C1CC1)c1ccc(C)cc1: 56.9

## C8H9F3O (±0.2 kcal/mol)

- CO/C=C/C=C/C=C/C(F)(F)F: 0.0
- CO/C=C/C=C\C=C\C(F)(F)F: 1.2
- CO/C=C/C=C/C=C\C(F)(F)F: 2.6
- CO/C=C/C=C\C=C/C(F)(F)F: 4.5

## C7H9NO2 (±0.2 kcal/mol)

- OC[C@@H]1N[C@H]1c1ccco1: 0.0
- OC[C@@H]1N[C@@H]1c1ccco1: 2.4